## Conformers, calculated (gas phase, atoms numbered as in the SMILES, hydrogens last, machine-learned potential, ±0.1 kcal/mol)

### CS/C=N\C(=O)CC(F)(F)F

conformer,shape,ΔE (kcal/mol)
1,C1-S2-C3-N4 -179°; C3-N4-C5-O6 -2°; N4-C5-C7-C8 -178°; C5-C7-C8-F9 60°,0.00
2,C1-S2-C3-N4 176°; C3-N4-C5-O6 7°; N4-C5-C7-C8 81°; C5-C7-C8-F9 -64°,0.67

### CS/C=N\C(=O)CC1CCC1

conformer,shape,ΔE (kcal/mol)
1,C1-S2-C3-N4 -169°; C3-N4-C5-O6 -81°; N4-C5-C7-C8 -172°; C5-C7-C8-C9 173°,0.00
2,C1-S2-C3-N4 -168°; C3-N4-C5-O6 -76°; N4-C5-C7-C8 175°; C5-C7-C8-C9 -71°,0.27